**Computed reaction thermochemistry (gas phase, 298.15 K, ±3 kJ/mol)**

| reaction | type | ΔH (kJ/mol) | ΔG (kJ/mol) | log10 K |
| --- | --- | --- | --- | --- |
| CCCC(=O)NCCN + ClCl (chlorine) → NCCNC(=O)CCCCl + Cl (hydrogen chloride) | chlorination of a saturated carbon | -120 | -118 | 20.7 |
| CCCC(=O)NCCN + C (methane) → CC (ethane) + CCC(=O)NCCN | exchange of groups with methane | 13 | 8 | -1.3 |
| CCCC(=O)NCCN + C (methane) → CCCC(=O)NCC + CN (methylamine) | exchange of groups with methane | 25 | 16 | -2.7 |
| CCCC(=O)NCCN + ClCl (chlorine) → CC(Cl)CC(=O)NCCN + Cl (hydrogen chloride) | chlorination of a saturated carbon | -134 | -130 | 22.8 |
| O=C1CC(F)CCN1S + ClCl (chlorine) → O=C1CC(F)C(Cl)CN1S + Cl (hydrogen chloride) | chlorination of a saturated carbon | -117 | -115 | 20.1 |
| NCCC=CC(=O)C[N+](=O)[O-] + C (methane) → CC(=O)C=CCCN + C[N+](=O)[O-] (nitromethane) | exchange of groups with methane | -2 | -15 | 2.6 |
| NCCC=CC(=O)C[N+](=O)[O-] + ClCl (chlorine) → NCCC=CC(=O)C(Cl)[N+](=O)[O-] + Cl (hydrogen chloride) | chlorination of a saturated carbon | -97 | -93 | 16.4 |
| NCCC=CC(=O)C[N+](=O)[O-] + O (water) → NCCCC(O)C(=O)C[N+](=O)[O-] | addition of water to the C=C bond | -52 | 1 | -0.2 |
| NCCC=CC(=O)C[N+](=O)[O-] + 3 [H][H] (hydrogen) → NCCC=CC(=O)CN + 2 O (water) | reduction of the nitro group with hydrogen | -452 | -440 | 77.1 |
| O=CC1(CO)CNCC2Oc3cnc(B(O)O)nc3C21 + NO (hydroxylamine) → OCC1(C=NO)CNCC2Oc3cnc(B(O)O)nc3C21 + O (water) | oxime formation | -25 | -21 | 3.6 |
| O=CC1(CO)CNCC2Oc3cnc(B(O)O)nc3C21 + O[N+](=O)[O-] (nitric acid) → O=CC1(CO)CNCC2Oc3c(nc(B(O)O)nc3[N+](=O)[O-])C21 + O (water) | nitration of the aromatic ring with nitric acid | -86 | -82 | 14.4 |
| O=CC1(CO)CNCC2Oc3cnc(B(O)O)nc3C21 + ClCl (chlorine) → O=CC1(CO)CNC(Cl)C2Oc3cnc(B(O)O)nc3C21 + Cl (hydrogen chloride) | chlorination of a saturated carbon | -127 | -123 | 21.6 |
| O=CC1(CO)CNCC2Oc3cnc(B(O)O)nc3C21 + CN (methylamine) → CN=CC1(CO)CNCC2Oc3cnc(B(O)O)nc3C21 + O (water) | imine formation with methylamine | -17 | -10 | 1.7 |
| CC(=O)C1CC(C(=O)O)CCC1=O + CN (methylamine) → CNC(=O)C1CCC(=O)C(C(C)=O)C1 + O (water) | condensation of the acid with methylamine | -30 | -29 | 5.0 |
| CC(=O)C1CC(C(=O)O)CCC1=O + CN (methylamine) → CN=C1CCC(C(=O)O)CC1C(C)=O + O (water) | imine formation with methylamine | -4 | -1 | 0.1 |
| CC(=O)C1CC(C(=O)O)CCC1=O → CC(=O)C1CCCCC1=O + O=C=O (carbon dioxide) | loss of carbon dioxide | -24 | -70 | 12.2 |
| CC(=O)C1CC(C(=O)O)CCC1=O + C#N (hydrogen cyanide) → CC(O)(C#N)C1CC(C(=O)O)CCC1=O | addition of hydrogen cyanide to the carbonyl group | -55 | -3 | 0.5 |
| C#CC1CCCC(OC(C)=O)N1 + [H][H] (hydrogen) → C=CC1CCCC(OC(C)=O)N1 | hydrogenation of the C#C bond to C=C | -171 | -137 | 24.0 |
| C#CC1CCCC(OC(C)=O)N1 + C (methane) → C#CC1CCCC(OC=O)N1 + CC (ethane) | exchange of groups with methane | 54 | 51 | -8.9 |
| C#CC1CCCC(OC(C)=O)N1 + O (water) → C#CC1CCCC(O)N1 + CC(=O)O (acetic acid) | hydrolysis of the C(=O)-O bond | 19 | 11 | -2.0 |
| C#CC1CCCC(OC(C)=O)N1 + ClCl (chlorine) → C#CC1CCC(Cl)C(OC(C)=O)N1 + Cl (hydrogen chloride) | chlorination of a saturated carbon | -123 | -123 | 21.5 |